Computed conformers (gas phase, atoms numbered as in the SMILES, hydrogens last, from a machine-learned potential, ±0.1 kcal/mol)

C[Si](C)(C)C/N=C/CC#N:

{"conformer": "1", "shape": "C1-Si2-C5-N6 60°; Si2-C5-N6-C7 -106°; N6-C7-C8-C9 -123°", "energy_above_the_lowest_kcal_per_mol": 0.00}
{"conformer": "2", "shape": "C1-Si2-C5-N6 59°; Si2-C5-N6-C7 -109°; N6-C7-C8-C9 129°", "energy_above_the_lowest_kcal_per_mol": 0.26}

C[Si](C)(C)C/N=C\CC#N:

{"conformer": "1", "shape": "C1-Si2-C5-N6 177°; Si2-C5-N6-C7 103°; N6-C7-C8-C9 -179°", "energy_above_the_lowest_kcal_per_mol": 0.00}
{"conformer": "2", "shape": "C1-Si2-C5-N6 -176°; Si2-C5-N6-C7 -97°; N6-C7-C8-C9 140°", "energy_above_the_lowest_kcal_per_mol": 0.35}
{"conformer": "3", "shape": "C1-Si2-C5-N6 -65°; Si2-C5-N6-C7 103°; N6-C7-C8-C9 75°", "energy_above_the_lowest_kcal_per_mol": 0.64}